**Electron affinities of radicals, computed (isolated molecules, 298.15 K, ±0.5 kcal/mol)**

radical: anion, electron affinity (kcal/mol)
O=C(Oc1nnsn1)C1CC([S])NCS1: O=C(Oc1nnsn1)C1CC([S-])NCS1, 61.4
Fc1cccc([N]CC2CC2)c1: Fc1cccc([N-]CC2CC2)c1, 45.7
[N-]=[N+]=NC(=O)[CH]CCCC(N)=O: [N-]=[N+]=NC(=O)[CH-]CCCC(N)=O, 64.9
[N-]=[N+]=NC(=O)CCC[CH]C(N)=O: [N-]=[N+]=NC(=O)CCC[CH-]C(N)=O, 43.5
[N-]=[N+]=NC(=O)CCCCC([NH])=O: [N-]=[N+]=NC(=O)CCCCC([NH-])=O, 73.1